## Enthalpies of isomers (computed, isolated molecules, 298.15 K)

### C10H13NS (±2 kJ/mol)

| isomer | relative enthalpy (kJ/mol) |
| --- | --- |
| c1csc(N2C[C@@H]2C2CCC2)c1 | 214.7 |
| c1csc([C@@H]2N[C@@H]2C2CCC2)c1 | 188.0 |
| CN(C)C1=C[C@@H](c2cccs2)C1 | 169.7 |
| NC/C=C/[C@@H]1C[C@@H]1c1cccs1 | 154.3 |
| NC[C@@H]1C[C@@H]1/C=C/c1cccs1 | 141.3 |
| CS[C@@H]1CC[C@H]1c1ccncc1 | 77.7 |
| NC[C@@H]1CCC=C1c1cccs1 | 43.0 |
| S[C@@H]1CC[C@H](c2ccncc2)C1 | 0.0 |

### C8H8F2N4O (±1 kJ/mol)

| isomer | relative enthalpy (kJ/mol) |
| --- | --- |
| F[C@@H]1CO[C@](F)(/N=C\c2ccnnn2)C1 | 34.0 |
| F[C@@H]1CO[C@@](F)(/N=C\c2ccnnn2)C1 | 28.9 |
| F[C@@H]1CO[C@@](F)(/N=C/c2ccnnn2)C1 | 3.2 |
| F[C@@H]1CO[C@](F)(/N=C/c2ccnnn2)C1 | 0.0 |

### C15H22BrN3 (±1.2 kJ/mol)

| isomer | relative enthalpy (kJ/mol) |
| --- | --- |
| C[C@@H](c1nccnn1)[C@@H]1C[C@H]2CCCC[C@@H]2C[C@@H]1Br | 15.9 |
| C[C@@H](c1nccnn1)[C@@H]1C[C@H]2CCCC[C@H]2C[C@H]1Br | 6.1 |
| C[C@@H](c1nccnn1)[C@H]1C[C@@H]2CCCC[C@@H]2C[C@H]1Br | 4.4 |
| C[C@@H](c1nccnn1)[C@@H]1C[C@H]2CCCC[C@H]2C[C@@H]1Br | 0.0 |

### C8H9F3O2 (±1 kJ/mol)

| isomer | relative enthalpy (kJ/mol) |
| --- | --- |
| O=C[C@@H]1CCC(=O)[C@H](C(F)(F)F)C1 | 2.6 |
| O=C[C@@H]1CCC(=O)[C@@H](C(F)(F)F)C1 | 0.0 |